Vibrations, computed (gas phase, harmonic):

C[C@@H]1CSCCC[C@H]1C(=O)O, C8H14O2S:

Frequencies (harmonic, cm-1): 38, 66, 107, 166, 172, 218, 237, 258, 263, 323, 354, 390, 462, 472, 485, 614, 657, 677, 753, 762, 781, 827, 863, 909, 938, 957, 994, 1018, 1049, 1086, 1096, 1131, 1146, 1160, 1193, 1208, 1246, 1272, 1285, 1291, 1330, 1344, 1353, 1374, 1381, 1394, 1414, 1430, 1464, 1486, 1492, 1503, 1506, 1512, 1813, 3029, 3034, 3036, 3042, 3046, 3051, 3066, 3075, 3091, 3096, 3101, 3106, 3120, 3764
Zero-point energy: 565 kJ/mol
Entropy at 298.15 K (vibrations below 60 cm^-1 counted as 60): 440.8 J/(mol K)
Rotational constants (GHz): 1.534, 0.665, 0.541

C[C@@H]1CSCCCC[C@@H]1C(=O)[C@H]1CCc2ccoc2CC1, C18H26O2S:

Frequencies (harmonic, cm-1): 15, 24, 37, 72, 84, 111, 137, 148, 164, 178, 201, 211, 218, 234, 258, 281, 290, 306, 325, 329, 357, 388, 400, 425, 448, 472, 491, 506, 550, 586, 615, 622, 648, 672, 709, 733, 748, 756, 769, 800, 814, 847, 851, 860, 870, 879, 907, 911, 931, 940, 961, 979, 988, 1007, 1023, 1054, 1060, 1072, 1076, 1093, 1096, 1110, 1117, 1131, 1157, 1171, 1174, 1178, 1190, 1208, 1213, 1235, 1252, 1258, 1266, 1274, 1288, 1292, 1299, 1302, 1314, 1323, 1336, 1356, 1362, 1370, 1374, 1378, 1386, 1391, 1397, 1412, 1418, 1426, 1460, 1463, 1464, 1481, 1488, 1492, 1493, 1495, 1500, 1504, 1505, 1507, 1549, 1672, 1750, 3007, 3010, 3015, 3027, 3030, 3031, 3036, 3036, 3041, 3044, 3048, 3048, 3061, 3069, 3075, 3083, 3086, 3092, 3095, 3097, 3099, 3105, 3108, 3109, 3250, 3289
Zero-point energy: 1081 kJ/mol
Entropy at 298.15 K (vibrations below 60 cm^-1 counted as 60): 601.7 J/(mol K)
Rotational constants (GHz): 0.559, 0.140, 0.132

C[C@@H]1CSCCCC[C@@H]1/C=C/c1cccc2nnsc12, C16H20N2S2:

Frequencies (harmonic, cm-1): 13, 33, 39, 70, 73, 98, 158, 168, 189, 207, 214, 234, 242, 262, 278, 288, 309, 332, 355, 375, 428, 448, 461, 497, 506, 510, 535, 564, 580, 605, 635, 647, 699, 740, 747, 758, 776, 807, 816, 827, 858, 870, 874, 908, 927, 952, 967, 987, 990, 995, 1023, 1026, 1045, 1072, 1099, 1106, 1117, 1122, 1132, 1164, 1181, 1186, 1216, 1234, 1248, 1263, 1272, 1279, 1286, 1298, 1327, 1331, 1335, 1352, 1364, 1368, 1371, 1382, 1391, 1395, 1414, 1423, 1436, 1462, 1466, 1488, 1492, 1506, 1507, 1510, 1517, 1602, 1630, 1699, 3016, 3020, 3026, 3032, 3035, 3040, 3045, 3054, 3059, 3074, 3081, 3095, 3103, 3108, 3112, 3124, 3132, 3183, 3200, 3220
Zero-point energy: 872 kJ/mol
Entropy at 298.15 K (vibrations below 60 cm^-1 counted as 60): 582.7 J/(mol K)
Rotational constants (GHz): 0.565, 0.127, 0.116

C[C@@H]1CSCCCC[C@@H]1/C=C\c1cccc2nnsc12, C16H20N2S2:

Frequencies (harmonic, cm-1): 16, 29, 46, 74, 85, 102, 152, 174, 203, 211, 234, 236, 253, 264, 272, 290, 313, 359, 390, 426, 428, 445, 462, 498, 506, 511, 554, 565, 589, 604, 635, 646, 702, 736, 752, 764, 775, 776, 815, 826, 844, 856, 870, 906, 932, 954, 967, 984, 993, 1002, 1016, 1026, 1042, 1066, 1089, 1097, 1110, 1120, 1125, 1166, 1176, 1183, 1215, 1230, 1248, 1263, 1265, 1280, 1286, 1296, 1311, 1335, 1339, 1360, 1367, 1368, 1385, 1388, 1392, 1413, 1416, 1421, 1448, 1462, 1466, 1488, 1493, 1506, 1509, 1510, 1517, 1601, 1630, 1689, 3010, 3020, 3027, 3034, 3035, 3042, 3054, 3058, 3072, 3080, 3083, 3094, 3104, 3109, 3116, 3126, 3147, 3195, 3208, 3219
Zero-point energy: 873 kJ/mol
Entropy at 298.15 K (vibrations below 60 cm^-1 counted as 60): 574.9 J/(mol K)
Rotational constants (GHz): 0.512, 0.168, 0.154

C[C@@H]1CSCCCC[C@H]1/C=C/c1cccc2nnsc12, C16H20N2S2:

Frequencies (harmonic, cm-1): 11, 34, 36, 73, 82, 98, 151, 181, 183, 212, 228, 241, 264, 266, 278, 280, 329, 347, 372, 386, 424, 450, 474, 493, 509, 512, 515, 553, 587, 602, 640, 663, 688, 738, 750, 756, 778, 792, 803, 828, 860, 868, 874, 902, 927, 949, 965, 979, 985, 993, 1034, 1053, 1060, 1070, 1094, 1111, 1113, 1120, 1128, 1157, 1166, 1191, 1210, 1225, 1238, 1266, 1280, 1284, 1294, 1301, 1319, 1331, 1332, 1340, 1354, 1371, 1383, 1391, 1392, 1400, 1408, 1415, 1436, 1458, 1478, 1484, 1491, 1496, 1501, 1506, 1509, 1601, 1628, 1696, 3008, 3018, 3022, 3034, 3039, 3044, 3047, 3060, 3068, 3070, 3083, 3087, 3109, 3115, 3117, 3135, 3151, 3178, 3203, 3222
Zero-point energy: 872 kJ/mol
Entropy at 298.15 K (vibrations below 60 cm^-1 counted as 60): 578.1 J/(mol K)
Rotational constants (GHz): 0.647, 0.125, 0.119

C[C@@H]1CSCCCC[C@H]1/C=C\c1cccc2nnsc12, C16H20N2S2:

Frequencies (harmonic, cm-1): 17, 30, 43, 72, 85, 121, 151, 165, 190, 202, 215, 235, 243, 268, 296, 306, 346, 383, 404, 411, 421, 450, 490, 502, 505, 512, 547, 565, 588, 603, 629, 644, 706, 726, 746, 759, 771, 777, 794, 817, 852, 859, 873, 910, 930, 942, 947, 988, 991, 1001, 1015, 1031, 1053, 1064, 1080, 1098, 1104, 1121, 1129, 1140, 1178, 1197, 1203, 1220, 1248, 1258, 1263, 1269, 1282, 1293, 1304, 1316, 1336, 1341, 1345, 1373, 1383, 1388, 1393, 1403, 1411, 1417, 1439, 1461, 1466, 1491, 1502, 1503, 1507, 1508, 1516, 1603, 1630, 1692, 2992, 3020, 3031, 3033, 3040, 3045, 3056, 3056, 3076, 3082, 3093, 3098, 3104, 3109, 3121, 3121, 3144, 3186, 3201, 3219
Zero-point energy: 872 kJ/mol
Entropy at 298.15 K (vibrations below 60 cm^-1 counted as 60): 573.0 J/(mol K)
Rotational constants (GHz): 0.502, 0.183, 0.173